Electron affinities of radicals (computed, isolated molecules, 298.15 K, machine-learned potential, ±2 kJ/mol)

| radical | anion | electron affinity (kJ/mol) |
| --- | --- | --- |
| O=C[C]1CCC(F)CC1 | O=C[C-]1CCC(F)CC1 | 176.9 |
| O=C[C]1CCC(S)CC1 | O=C[C-]1CCC(S)CC1 | 176.7 |
| O=CC1CCC([S])CC1 | O=CC1CCC([S-])CC1 | 220.7 |
| O=C[C]1CCC(c2ccccc2)CC1 | O=C[C-]1CCC(c2ccccc2)CC1 | 166.9 |
| [O]CC1CCC([N+](=O)[O-])CC1 | O=[N+]([O-])C1CCC(C[O-])CC1 | 221.1 |